Heats of reaction, computed (isolated molecules, 298.15 K, from a machine-learned potential, ±0.02 eV)

| reaction | type | heat of reaction (eV) |
| --- | --- | --- |
| [SiH3]CN=C=S + ClCl ⇌ [SiH3]C(Cl)N=C=S + Cl | chlorination of a saturated carbon | -1.155 |
| O=Cc1ccc(Br)s1 + CO ⇌ COC(O)c1ccc(Br)s1 | addition of methanol to the carbonyl group | -0.321 |
| O=Cc1ccc(Br)s1 + OO ⇌ O=C(O)c1ccc(Br)s1 + O | oxidation of the C(=O)-H group with hydrogen peroxide | -3.740 |
| O=Cc1ccc(Br)s1 + O[N+](=O)[O-] ⇌ O=Cc1sc(Br)cc1[N+](=O)[O-] + O | nitration of the aromatic ring with nitric acid | -1.035 |
| O=Cc1ccc(Br)s1 + Cl ⇌ O=Cc1ccc(Cl)s1 + Br | exchange of bromine for chlorine | 0.068 |
| O=Cc1ccc(Br)s1 + NO ⇌ ON=Cc1ccc(Br)s1 + O | oxime formation | -0.561 |
| O=Cc1ccc(Br)s1 + ClCl ⇌ O=Cc1sc(Br)cc1Cl + Cl | chlorination of the aromatic ring | -1.148 |
| O=Cc1ccc(Br)s1 + [H][H] ⇌ OCc1ccc(Br)s1 | hydrogenation of the C=O bond | -0.591 |
| O=Cc1ccc(Br)s1 + C ⇌ C=O + Cc1ccc(Br)s1 | exchange of groups with methane | 0.544 |
| ClCC#CCC1CC1 + ClCl ⇌ ClCC#CC(Cl)C1CC1 + Cl | chlorination of a saturated carbon | -1.189 |
| ClCC#CCC1CC1 + [H][H] ⇌ ClCC=CCC1CC1 | hydrogenation of the C#C bond to C=C | -1.811 |
| ClCC#CCC1CC1 + [H][H] ⇌ CC(C)CC#CCCl | opening of the three-membered ring with hydrogen | -1.667 |
| ClCC#CCC1CC1 + [H][H] ⇌ CCCCC#CCCl | opening of the three-membered ring with hydrogen | -1.585 |
| ClCC#CCC1CC1 + C ⇌ CC#CCCl + CC1CC1 | exchange of groups with methane | 0.105 |
| ClCC#CCC1CC1 + C ⇌ C#CCC1CC1 + CCCl | exchange of groups with methane | 0.107 |
| ClCC#CCC1CC1 + O ⇌ OCC#CCC1CC1 + Cl | exchange of chlorine for hydroxyl | 0.224 |
| ClCC#CCC1CC1 + ClCl ⇌ ClCC#CCC1(Cl)CC1 + Cl | chlorination of a saturated carbon | -1.299 |
| CC(=O)OCCB(O)O + O ⇌ CC(=O)O + OCCB(O)O | hydrolysis of the C(=O)-O bond | 0.136 |
| CC(=O)OCCB(O)O + ClCl ⇌ CC(=O)OCC(Cl)B(O)O + Cl | chlorination of a saturated carbon | -1.194 |
| CC(=O)OCCB(O)O + ClCl ⇌ O=C(CCl)OCCB(O)O + Cl | chlorination of a saturated carbon | -1.013 |
| CC(=O)OCCB(O)O + C ⇌ CC + O=COCCB(O)O | exchange of groups with methane | 0.458 |
| CSCOC(=O)O + CN ⇌ CNC(=O)OCSC + O | condensation of the acid with methylamine | -0.395 |
| CSCOC(=O)O + CO ⇌ COC(=O)OCSC + O | esterification with methanol | -0.205 |
| CSCOC(=O)O + ClCl ⇌ CSC(Cl)OC(=O)O + Cl | chlorination of a saturated carbon | -1.207 |
| CSCOC(=O)O + OO ⇌ CS(=O)COC(=O)O + O | oxidation of the sulfur atom with hydrogen peroxide | -2.130 |
| CSCOC(=O)O + ClCl ⇌ O=C(O)OCSCCl + Cl | chlorination of a saturated carbon | -1.165 |
| CSCOC(=O)O + O ⇌ CSCO + O=C(O)O | hydrolysis of the C(=O)-O bond | 0.043 |
| C#CCCN=C=O + [H][H] ⇌ C=CCCN=C=O | hydrogenation of the C#C bond to C=C | -1.763 |
| C#CCCN=C=O + C ⇌ C#CCC + CN=C=O | exchange of groups with methane | 0.200 |
| C#CCCN=C=O + C ⇌ C#C + CCCN=C=O | exchange of groups with methane | 0.302 |
| C#CCCN=C=O + ClCl ⇌ C#CCC(Cl)N=C=O + Cl | chlorination of a saturated carbon | -1.239 |
| C#CCCN=C=O + ClCl ⇌ C#CC(Cl)CN=C=O + Cl | chlorination of a saturated carbon | -1.123 |